Bond dissociation enthalpy by substituent (calculated, isolated molecules, 298.15 K, ±0.6 kcal/mol):

| substituent | molecule | product | bond dissociation enthalpy (kcal/mol) |
| --- | --- | --- | --- |
| hydroxymethyl | C#CC1CCN(CO)C1 | C#C[C]1CCN(CO)C1 + [H] | 85.7 |
| vinyl | C#CC1CCN(C=C)C1 | C#C[C]1CCN(C=C)C1 + [H] | 86.0 |
| chloro | C#CC1CCN(Cl)C1 | C#C[C]1CCN(Cl)C1 + [H] | 86.0 |
| bromo | C#CC1CCN(Br)C1 | C#C[C]1CCN(Br)C1 + [H] | 86.1 |
| phenyl | C#CC1CCN(c2ccccc2)C1 | C#C[C]1CCN(c2ccccc2)C1 + [H] | 86.5 |
| formyl | C#CC1CCN(C=O)C1 | C#C[C]1CCN(C=O)C1 + [H] | 87.2 |
| methoxycarbonyl | C#CC1CCN(C(=O)OC)C1 | C#C[C]1CCN(C(=O)OC)C1 + [H] | 87.3 |
| acetyl | C#CC1CCN(C(C)=O)C1 | C#C[C]1CCN(C(C)=O)C1 + [H] | 87.5 |